Computed positions (Å) and forces (eV/Å, ±0.009), distorted molecules. Atoms in the order of the SMILES, hydrogens last

C[C@H](CS)OC(=O)CC(F)F

Energy above the relaxed shape: 4.144 eV

{"atoms": ["C", "C", "C", "S", "O", "C", "O", "C", "C", "F", "F", "H", "H", "H", "H", "H", "H", "H", "H", "H", "H"],
 "positions": [[2.229, -0.667, -0.132], [1.509, 0.596, 0.146], [1.789, 1.299, 1.497], [0.9, 2.965, 1.773], [0.104, 0.114, 0.475], [-0.86, -0.083, -0.722], [-0.324, 0.039, -1.774], [-2.184, -0.511, -0.29], [-2.772, -1.404, -1.237], [-2.112, -2.566, -1.358], [-3.902, -1.585, -0.963], [1.842, -1.11, -1.021], [3.312, -0.221, -0.221], [2.217, -1.228, 0.681], [1.408, 1.377, -0.76], [1.751, 0.677, 2.229], [2.922, 1.618, 1.181], [-0.399, 2.278, 2.055], [-2.181, -0.83, 0.675], [-2.782, 0.45, -0.219], [-2.697, -0.986, -2.355]],
 "forces": [[3.365, 4.761, -2.729], [-4.777, 1.587, -0.164], [3.613, 5.647, -7.515], [-1.687, -3.265, 0.321], [-2.709, 0.029, -2.257], [5.774, 0.542, 2.844], [-1.35, 0.024, -0.969], [0.635, 4.167, -0.494], [7.976, 2.536, -7.371], [0.859, -1.436, 0.678], [-11.275, -2.556, 2.717], [0.146, -0.403, -0.503], [-1.401, -1.595, -0.447], [-0.201, -2.86, 3.42], [0.512, -1.848, 2.057], [-0.255, -3.59, 4.829], [-2.199, -0.373, 1.772], [2.328, 1.391, -0.557], [0.279, -1.391, 2.672], [0.353, -1.055, -0.444], [0.016, -0.309, 2.143]]}

COc1ccc(CC(=O)[C@H](O)C#N)cc1

Energy above the relaxed shape: 8.866 eV

{"atoms": ["C", "O", "C", "C", "C", "C", "C", "C", "O", "C", "O", "C", "N", "C", "C", "H", "H", "H", "H", "H", "H", "H", "H", "H", "H", "H"],
 "positions": [[-1.447, 0.977, -4.084], [-2.089, 0.821, -2.694], [-1.281, 0.952, -1.625], [0.145, 0.846, -1.646], [0.891, 0.905, -0.423], [0.283, 0.722, 0.702], [0.832, 0.362, 2.008], [0.699, -0.72, 2.744], [0.307, -0.879, 3.814], [0.871, -1.974, 1.841], [0.922, -3.415, 2.538], [2.147, -2.044, 1.19], [3.286, -1.782, 0.575], [-1.271, 0.681, 0.647], [-1.969, 0.87, -0.342], [-0.653, 1.67, -4.103], [-0.841, 0.031, -4.163], [-2.062, 1.042, -4.727], [0.797, 1.0, -2.522], [1.921, 0.473, -0.405], [0.52, 1.241, 2.802], [2.219, 0.85, 1.912], [0.235, -1.858, 0.958], [0.637, -2.901, 3.37], [-1.783, 0.935, 1.624], [-3.231, 1.014, -0.475]],
 "forces": [[8.583, -4.019, 10.667], [0.529, 1.372, -2.385], [1.902, -1.475, -0.336], [-0.875, 1.94, -0.485], [2.241, -2.377, -2.938], [-6.18, -1.536, 2.6], [4.668, 12.669, -0.413], [0.344, -7.435, -2.965], [-1.453, -0.377, 5.701], [1.647, -3.39, -0.705], [-1.962, 5.126, 0.862], [10.469, 3.164, -5.317], [-9.157, -2.33, 4.926], [5.935, 0.957, 10.295], [-7.177, 1.668, -9.955], [0.247, 1.61, 0.255], [-0.897, 0.513, -0.328], [-8.457, 1.053, -7.928], [-0.991, -0.439, 0.112], [-0.302, 1.358, -0.53], [0.519, -1.644, -1.829], [-3.66, -2.01, 0.411], [-1.04, -0.538, 0.559], [0.416, -2.185, -0.485], [0.776, -1.168, -0.656], [3.876, -0.508, 0.868]]}